Bond strengths, computed (isolated molecules, 298.15 K, some bonds left out, ±0.02 eV)

**C=CC(O)OC**

bond	radicals formed	bond dissociation enthalpy (eV)
C-O	C=C[CH]O + methoxy radical, C[O]	3.219
C-H	C=C[C](O)OC + hydrogen atom, [H]	3.599
C-O	C=C[CH]OC + hydroxyl radical, [OH]	3.646
C-O	C=CC([O])O + methyl radical, [CH3]	3.660
C-H	[CH2]OC(O)C=C + hydrogen atom, [H]	4.214
C-C	vinyl radical, [CH]=C + CO[CH]O	4.277
O-H	C=CC([O])OC + hydrogen atom, [H]	4.629
C-H	C=[C]C(O)OC + hydrogen atom, [H]	4.803
C-H	[CH]=CC(O)OC + hydrogen atom, [H]	4.845

**O=CN(CCC(=O)O)Cc1ccc(Cl)cc1**

bond	radicals formed	bond dissociation enthalpy (eV)
C-C	[CH2]N(C=O)Cc1ccc(Cl)cc1 + [CH2]C(=O)O	3.512
C-N	O=C[N]CCC(=O)O + [CH2]c1ccc(Cl)cc1	3.598
C-H	O=CN([CH]c1ccc(Cl)cc1)CCC(=O)O + hydrogen atom, [H]	3.814
C-C	[CH2]CN(C=O)Cc1ccc(Cl)cc1 + O=[C]O	4.087
C-H	O=[C]N(CCC(=O)O)Cc1ccc(Cl)cc1 + hydrogen atom, [H]	4.103
C-H	O=CN(C[CH]C(=O)O)Cc1ccc(Cl)cc1 + hydrogen atom, [H]	4.143
C-N	O=C[N]Cc1ccc(Cl)cc1 + [CH2]CC(=O)O	4.153
C-N	formyl radical, [CH]=O + O=C(O)CC[N]Cc1ccc(Cl)cc1	4.171
C-H	O=CN([CH]CC(=O)O)Cc1ccc(Cl)cc1 + hydrogen atom, [H]	4.183
C-Cl	O=CN(CCC(=O)O)Cc1cc[c]cc1 + chlorine atom, [Cl]	4.206
C-C	[CH2]N(C=O)CCC(=O)O + Clc1cc[c]cc1	4.233
C-O	O=[C]CCN(C=O)Cc1ccc(Cl)cc1 + hydroxyl radical, [OH]	4.776
O-H	[O]C(=O)CCN(C=O)Cc1ccc(Cl)cc1 + hydrogen atom, [H]	4.784
C-H	O=CN(CCC(=O)O)Cc1[c]cc(Cl)cc1 + hydrogen atom, [H]	4.894
C-H	O=CN(CCC(=O)O)Cc1c[c]c(Cl)cc1 + hydrogen atom, [H]	4.966

**CC(=O)Oc1cocc1S(C)(=O)=O**

bond	radicals formed	bond dissociation enthalpy (eV)
C-S	CC(=O)Oc1cocc1[S](=O)=O + methyl radical, [CH3]	3.219
C-O	acetyl radical, C[C]=O + CS(=O)(=O)c1cocc1[O]	3.232
C-S	CC(=O)Oc1[c]coc1 + C[S](=O)=O	3.915
C-C	methyl radical, [CH3] + CS(=O)(=O)c1cocc1O[C]=O	4.255
C-H	[CH2]C(=O)Oc1cocc1S(C)(=O)=O + hydrogen atom, [H]	4.304
C-H	[CH2]S(=O)(=O)c1cocc1OC(C)=O + hydrogen atom, [H]	4.517
C-O	CC([O])=O + CS(=O)(=O)c1[c]coc1	4.619
C-H	CC(=O)Oc1co[c]c1S(C)(=O)=O + hydrogen atom, [H]	5.260
C-H	CC(=O)Oc1[c]occ1S(C)(=O)=O + hydrogen atom, [H]	5.292

**CP(C)c1n[nH]nc1Cl**

bond	radicals formed	bond dissociation enthalpy (eV)
C-P	methyl radical, [CH3] + C[P]c1n[nH]nc1Cl	3.088
C-P	C[P]C + Clc1[c]n[nH]n1	4.144
C-H	[CH2]P(C)c1n[nH]nc1Cl + hydrogen atom, [H]	4.279
N-H	CP(C)C1=N[N]N=C1Cl + hydrogen atom, [H]	4.389
C-Cl	CP(C)c1[c]n[nH]n1 + chlorine atom, [Cl]	4.395

**O=C(OO)c1cccc(CF)c1**

bond	radicals formed	bond dissociation enthalpy (eV)
O-O	[O]C(=O)c1cccc(CF)c1 + hydroxyl radical, [OH]	1.971
C-O	O=[C]c1cccc(CF)c1 + [O]O	3.572
C-H	O=C(OO)c1cccc([CH]F)c1 + hydrogen atom, [H]	3.809
O-H	[O]OC(=O)c1cccc(CF)c1 + hydrogen atom, [H]	4.225
C-F	[CH2]c1cccc(C(=O)OO)c1 + fluorine atom, [F]	4.296
C-C	O=C(OO)c1c[c]ccc1 + [CH2]F	4.498
C-H	O=C(OO)c1cc[c]c(CF)c1 + hydrogen atom, [H]	4.908
C-H	O=C(OO)c1c[c]cc(CF)c1 + hydrogen atom, [H]	4.915
C-H	O=C(OO)c1[c]c(CF)ccc1 + hydrogen atom, [H]	4.939
C-H	O=C(OO)c1[c]ccc(CF)c1 + hydrogen atom, [H]	4.959

**CS(=O)(=O)c1ccc(F)s1**

bond	radicals formed	bond dissociation enthalpy (eV)
C-S	methyl radical, [CH3] + O=[S](=O)c1ccc(F)s1	3.157
C-S	C[S](=O)=O + Fc1cc[c]s1	3.747
C-H	[CH2]S(=O)(=O)c1ccc(F)s1 + hydrogen atom, [H]	4.504
C-H	CS(=O)(=O)c1[c]cc(F)s1 + hydrogen atom, [H]	5.086
C-H	CS(=O)(=O)c1c[c]c(F)s1 + hydrogen atom, [H]	5.126
C-F	CS(=O)(=O)c1cc[c]s1 + fluorine atom, [F]	5.368

**CC(=O)OCC(=O)N(C)CF**

bond	radicals formed	bond dissociation enthalpy (eV)
C-O	CC([O])=O + [CH2]C(=O)N(C)CF	3.587
C-C	[CH2]OC(C)=O + CN([C]=O)CF	3.596
C-N	CC(=O)OCC(=O)[N]CF + methyl radical, [CH3]	3.912
C-N	CC(=O)OC[C]=O + C[N]CF	3.969
C-H	CC(=O)O[CH]C(=O)N(C)CF + hydrogen atom, [H]	4.051
C-N	C[N]C(=O)COC(C)=O + [CH2]F	4.080
C-H	[CH2]N(CF)C(=O)COC(C)=O + hydrogen atom, [H]	4.148
C-C	methyl radical, [CH3] + CN(CF)C(=O)CO[C]=O	4.164
C-H	CC(=O)OCC(=O)N(C)[CH]F + hydrogen atom, [H]	4.257
C-H	[CH2]C(=O)OCC(=O)N(C)CF + hydrogen atom, [H]	4.290
C-O	acetyl radical, C[C]=O + CN(CF)C(=O)C[O]	4.306
C-F	[CH2]N(C)C(=O)COC(C)=O + fluorine atom, [F]	4.679

**CSc1cccc2cc(N(C)C)[nH]c12**

bond	radicals formed	bond dissociation enthalpy (eV)
C-N	C[N]c1cc2cccc(SC)c2[nH]1 + methyl radical, [CH3]	2.716
C-S	methyl radical, [CH3] + CN(C)c1cc2cccc([S])c2[nH]1	2.719
N-H	CSc1cccc2c1[N]C(N(C)C)=C2 + hydrogen atom, [H]	3.603
C-S	C[S] + CN(C)c1cc2ccc[c]c2[nH]1	3.861
C-H	[CH2]N(C)c1cc2cccc(SC)c2[nH]1 + hydrogen atom, [H]	3.947
C-H	[CH2]Sc1cccc2cc(N(C)C)[nH]c12 + hydrogen atom, [H]	4.071
C-N	CSc1cccc2c[c][nH]c12 + C[N]C	4.468
C-H	CSc1c[c]cc2cc(N(C)C)[nH]c12 + hydrogen atom, [H]	4.889
C-H	CSc1cc[c]c2cc(N(C)C)[nH]c12 + hydrogen atom, [H]	4.902
C-H	CSc1[c]ccc2cc(N(C)C)[nH]c12 + hydrogen atom, [H]	4.936
C-H	CSc1cccc2[c]c(N(C)C)[nH]c12 + hydrogen atom, [H]	5.196